Geometry, computed (gas phase, Å, at the energy minimum)

25
C7H14N2OSi
H -1.715 2.998 1.124
H -1.567 -1.088 1.527
H -1.175 -1.643 -0.796
H 1.120 1.730 0.761
C 1.464 1.274 -0.166
H 2.452 -1.523 1.361
H 0.959 -0.975 2.128
N -1.734 0.983 -2.416
C -1.803 -0.330 0.785
C -1.483 1.010 1.420
O -0.789 1.097 2.418
C -1.402 0.244 -1.586
H 2.730 -1.258 -1.806
H -2.415 2.026 -0.116
C 1.640 -1.287 -1.826
Si 0.936 -0.505 -0.288
H 1.311 -0.754 -2.719
H 2.554 1.336 -0.189
N -2.015 2.095 0.803
C 1.369 -1.466 1.245
H 1.337 -2.330 -1.923
H 0.986 -2.487 1.203
H -2.867 -0.389 0.553
C -0.974 -0.612 -0.490
H 1.081 1.854 -1.007
SMILES: C[Si](C)(C)[C@H](C#N)CC(N)=O

18
C5H2BrF6N3S
C 1.874 0.372 -0.353
N 0.523 -0.012 -0.290
N -1.828 -0.430 1.009
C -3.073 -0.684 1.298
N -2.948 0.787 -0.619
S -4.165 0.097 0.241
Br -3.615 -1.777 2.695
F 2.129 1.038 -1.487
F -0.581 1.113 -1.926
F 2.624 -1.621 -1.359
C -1.823 0.401 -0.073
H 0.305 -0.575 0.521
C -0.498 0.912 -0.600
H 3.837 -0.538 -0.205
F 2.252 1.188 0.672
F 2.461 -1.567 0.818
C 2.797 -0.847 -0.278
F -0.271 2.144 -0.062
SMILES: FC(F)C(F)(F)NC(F)(F)c1nsc(Br)n1

15
C3H3N5O3S
O -1.819 0.167 -1.346
N 0.938 0.860 -0.812
N 0.606 0.046 0.255
C -1.968 1.233 -0.833
H 2.167 -2.701 1.050
O -2.601 2.283 -1.367
N 2.259 -0.897 -0.801
O -0.472 -0.296 2.213
C -0.395 0.318 1.182
H -2.919 2.003 -2.236
H 0.930 -1.907 1.963
N 1.901 0.282 -1.402
N 1.399 -2.056 1.088
C 1.453 -1.027 0.224
S -1.479 1.691 0.824
SMILES: Nc1nnnn1C(=O)SC(=O)O

42
C14H23NO4
O 2.558 3.803 -2.307
H -1.425 -1.577 -1.892
H 0.128 0.928 -0.742
C 0.188 -1.580 1.007
H -0.554 -4.271 2.747
H -3.539 -3.978 2.146
H -2.627 -5.490 2.094
C 0.009 -3.032 0.580
H 1.035 -3.081 -1.314
C -1.420 -3.731 2.346
H 1.146 4.855 -0.673
O -1.259 -3.552 0.951
H -0.950 2.814 -1.425
C 0.978 3.155 0.771
C -0.513 -1.543 -1.300
C 3.327 3.113 -3.302
N -0.514 0.585 -0.040
C -0.642 3.507 -0.646
C -0.551 2.877 0.769
H 4.011 3.851 -3.702
H -1.092 3.428 1.532
O -1.618 1.046 1.882
H -0.037 -1.380 2.051
O 1.475 1.879 -1.941
H -1.475 -2.764 2.854
C -2.691 -4.513 2.569
H -1.260 4.399 -0.696
H 0.793 -3.689 0.973
C -0.952 1.425 0.927
C 0.882 3.803 -0.641
C 1.646 3.052 -1.686
H -0.592 -3.751 -1.360
H 1.222 -1.280 0.812
H 3.869 2.287 -2.851
H 1.309 3.840 1.546
H 0.229 -0.989 -1.878
H 1.592 2.257 0.801
C 0.017 -2.951 -0.948
H -1.767 -0.987 0.383
H 2.673 2.729 -4.080
H -2.867 -4.652 3.635
C -0.743 -0.841 0.046
SMILES: CCO[C@H]1CC[C@H](NC(=O)[C@@H]2C[C@H](C(=O)OC)C2)C1